# Calculated conformers (gas phase, atoms numbered as in the SMILES, hydrogens last, ±0.004 eV)

## N[C@@H]1CC[C@@H](/N=N/c2ccc3ccccc3c2)C1

| conformer | shape | relative energy (eV) |
| --- | --- | --- |
| 1 | H19-N1-C2-C3 -65°; C4-C5-N6-N7 -116°; N6-N7-C8-C9 2° | 0.000 |
| 2 | H19-N1-C2-C3 -67°; C4-C5-N6-N7 -125°; N6-N7-C8-C9 175° | 0.022 |
| 3 | H19-N1-C2-C3 -58°; C4-C5-N6-N7 -128°; N6-N7-C8-C9 -2° | 0.029 |
| 4 | H19-N1-C2-C3 -64°; C4-C5-N6-N7 -122°; N6-N7-C8-C9 -177° | 0.049 |
| 5 | H19-N1-C2-C3 53°; C4-C5-N6-N7 -118°; N6-N7-C8-C9 180° | 0.058 |

## N[C@@H]1CC[C@H](/N=N/c2ccc3ccccc3c2)C1

| conformer | shape | relative energy (eV) |
| --- | --- | --- |
| 1 | H19-N1-C2-C3 65°; C4-C5-N6-N7 118°; N6-N7-C8-C9 -11° | 0.000 |
| 2 | H19-N1-C2-C3 -63°; C4-C5-N6-N7 130°; N6-N7-C8-C9 4° | 0.021 |
| 3 | H19-N1-C2-C3 -179°; C4-C5-N6-N7 128°; N6-N7-C8-C9 0° | 0.025 |
| 4 | H19-N1-C2-C3 -179°; C4-C5-N6-N7 123°; N6-N7-C8-C9 -7° | 0.029 |
| 5 | H19-N1-C2-C3 178°; C4-C5-N6-N7 124°; N6-N7-C8-C9 -4° | 0.029 |

## N[C@@H]1CC[C@@](NC(=O)C2(S(N)(=O)=O)CCCC2)(O/C=N/O)O1

| conformer | shape | relative energy (eV) |
| --- | --- | --- |
| 1 | H23-N1-C2-C3 50°; C4-C5-N6-C7 48°; C5-N6-C7-O8 7°; N6-C7-C9-S10 47°; C7-C9-S10-N11 172°; hydrogen bond N6-H···O12 2.10 Å | 0.000 |
| 2 | H23-N1-C2-C3 175°; C4-C5-N6-C7 47°; C5-N6-C7-O8 -13°; N6-C7-C9-S10 -175°; C7-C9-S10-N11 -60°; hydrogen bond N11-H···O8 2.26 Å | 0.048 |
| 3 | H23-N1-C2-C3 -121°; C4-C5-N6-C7 73°; C5-N6-C7-O8 -10°; N6-C7-C9-S10 -68°; C7-C9-S10-N11 59°; hydrogen bond N11-H···N20 1.99 Å; hydrogen bond O21-H···O12 2.01 Å | 0.060 |
| 4 | H23-N1-C2-C3 -180°; C4-C5-N6-C7 64°; C5-N6-C7-O8 -12°; N6-C7-C9-S10 163°; C7-C9-S10-N11 62°; hydrogen bond N11-H···O8 2.22 Å | 0.077 |
| 5 | H23-N1-C2-C3 34°; C4-C5-N6-C7 53°; C5-N6-C7-O8 -9°; N6-C7-C9-S10 -66°; C7-C9-S10-N11 68°; hydrogen bond N11-H···N20 2.10 Å | 0.123 |

## N[C@@H]1CC[C@](NC(=O)C2(S(N)(=O)=O)CCCC2)(O/C=N\O)O1

| conformer | shape | relative energy (eV) |
| --- | --- | --- |
| 1 | H23-N1-C2-C3 178°; C4-C5-N6-C7 -49°; C5-N6-C7-O8 -14°; N6-C7-C9-S10 -100°; C7-C9-S10-N11 -65°; hydrogen bond N11-H···O8 2.26 Å | 0.000 |
| 2 | H23-N1-C2-C3 58°; C4-C5-N6-C7 55°; C5-N6-C7-O8 -29°; N6-C7-C9-S10 -56°; C7-C9-S10-N11 -46°; hydrogen bond N6-H···O12 1.98 Å; hydrogen bond N11-H···O22 2.26 Å | 0.096 |
| 3 | H23-N1-C2-C3 -149°; C4-C5-N6-C7 -50°; C5-N6-C7-O8 22°; N6-C7-C9-S10 64°; C7-C9-S10-N11 56°; hydrogen bond N6-H···O12 2.05 Å; hydrogen bond N11-H···O21 2.02 Å | 0.110 |
| 4 | H23-N1-C2-C3 60°; C4-C5-N6-C7 175°; C5-N6-C7-O8 -1°; N6-C7-C9-S10 -65°; C7-C9-S10-N11 -58°; hydrogen bond N6-H···O12 2.10 Å; hydrogen bond N11-H···N20 2.05 Å; hydrogen bond O21-H···O12 2.24 Å | 0.117 |
| 5 | H23-N1-C2-C3 -179°; C4-C5-N6-C7 62°; C5-N6-C7-O8 -2°; N6-C7-C9-S10 50°; C7-C9-S10-N11 -178°; hydrogen bond N6-H···O13 2.04 Å | 0.144 |

## N[C@@H]1CC[C@@H](NC(=O)N[C@@H]2CCC[C@@H]2S)CS1

| conformer | shape | relative energy (eV) |
| --- | --- | --- |
| 1 | H18-N1-C2-C3 -179°; C4-C5-N6-C7 -164°; C5-N6-C7-O8 8°; N6-C7-N9-C10 172°; C7-N9-C10-C11 -73°; N1 on C2 equatorial; N6 on C5 equatorial | 0.000 |
| 2 | H18-N1-C2-C3 -179°; C4-C5-N6-C7 -162°; C5-N6-C7-O8 -9°; N6-C7-N9-C10 24°; C7-N9-C10-C11 179°; N1 on C2 equatorial; N6 on C5 equatorial | 0.045 |
| 3 | H18-N1-C2-C3 -174°; C4-C5-N6-C7 -166°; C5-N6-C7-O8 9°; N6-C7-N9-C10 -169°; C7-N9-C10-C11 -79°; N1 on C2 equatorial; N6 on C5 equatorial | 0.074 |
| 4 | H18-N1-C2-C3 -64°; C4-C5-N6-C7 -164°; C5-N6-C7-O8 10°; N6-C7-N9-C10 -166°; C7-N9-C10-C11 -161°; N1 on C2 equatorial; N6 on C5 equatorial | 0.088 |
| 5 | H18-N1-C2-C3 -178°; C4-C5-N6-C7 81°; C5-N6-C7-O8 153°; N6-C7-N9-C10 -169°; C7-N9-C10-C11 -171°; N1 on C2 equatorial; N6 on C5 equatorial | 0.144 |

## N[C@@H]1CC[C@@H](NC(=O)N[C@@H]2CCC[C@H]2S)CS1

| conformer | shape | relative energy (eV) |
| --- | --- | --- |
| 1 | H18-N1-C2-C3 -60°; C4-C5-N6-C7 -149°; C5-N6-C7-O8 14°; N6-C7-N9-C10 -168°; C7-N9-C10-C11 -177°; N1 on C2 axial; N6 on C5 axial | 0.000 |
| 2 | H18-N1-C2-C3 -175°; C4-C5-N6-C7 -167°; C5-N6-C7-O8 10°; N6-C7-N9-C10 -168°; C7-N9-C10-C11 -73°; N1 on C2 equatorial; N6 on C5 equatorial | 0.001 |
| 3 | H18-N1-C2-C3 61°; C4-C5-N6-C7 -76°; C5-N6-C7-O8 -13°; N6-C7-N9-C10 169°; C7-N9-C10-C11 -168°; N1 on C2 equatorial; N6 on C5 equatorial | 0.008 |
| 4 | H18-N1-C2-C3 -66°; C4-C5-N6-C7 -73°; C5-N6-C7-O8 -11°; N6-C7-N9-C10 170°; C7-N9-C10-C11 -172°; N1 on C2 equatorial; N6 on C5 equatorial | 0.045 |
| 5 | H18-N1-C2-C3 -171°; C4-C5-N6-C7 -76°; C5-N6-C7-O8 -15°; N6-C7-N9-C10 180°; C7-N9-C10-C11 -143°; N1 on C2 equatorial; N6 on C5 equatorial | 0.086 |